Bonds broken and formed, calculated (isolated molecules, 298.15 K, bond dissociation enthalpies in kJ/mol, ±2 kJ/mol)

COC(=O)N1CCOC(c2ccccc2)C1 + OO -> COC(=O)O + ON1CCOC(c2ccccc2)C1; broken C-N in COC(=O)N1CCOC(c2ccccc2)C1 404.3, O-O in OO 209.5; formed C-O in COC(=O)O 468.3, N-O in ON1CCOC(c2ccccc2)C1 262.1; ΔH 613.8 - 730.4 = -116.6 kJ/mol

COC(=O)N1CCOCC1 + N -> COC(=O)N1CCOC(N)C1 + [H][H]; broken C-H in COC(=O)N1CCOCC1 406.8, N-H in N 448.6; formed C-N in COC(=O)N1CCOC(N)C1 381.9, H-H in [H][H] 435.4; ΔH 855.4 - 817.3 = 38.1 kJ/mol

COC1CN(C(F)(F)F)CCO1 + Cl -> COC1OCCN(C(F)(F)F)C1Cl + [H][H]; broken C-H in COC1CN(C(F)(F)F)CCO1 401.0, Cl-H in Cl 431.1; formed C-Cl in COC1OCCN(C(F)(F)F)C1Cl 324.1, H-H in [H][H] 435.4; ΔH 832.1 - 759.5 = 72.6 kJ/mol